Isomers of C14H17N2O4P, calculated (isolated molecules, 298.15 K, machine-learned potential, ±0.3 kcal/mol)

isomer: relative enthalpy (kcal/mol)
CP(C)[C@@]1([N+](=O)[O-])C[C@H]1OC(=O)[C@@H]1Cc2ccccc2N1: 0.0
CP(C)[C@@]1([N+](=O)[O-])C[C@@H]1OC(=O)[C@H]1Cc2ccccc2N1: 1.5
CP(C)[C@@]1([N+](=O)[O-])C[C@H]1OC(=O)[C@H]1Cc2ccccc2N1: 3.1
CP(C)[C@@]1([N+](=O)[O-])C[C@@H]1OC(=O)[C@@H]1Cc2ccccc2N1: 1.2